Deprotonation enthalpies, computed (isolated molecules, 298.15 K, ±0.02 eV):

CC(O)C(O)c1ccccc1:

ion formed,atom,deprotonation enthalpy (eV)
CC(O)C([O-])c1ccccc1,O,15.458
CC([O-])C(O)c1ccccc1,O,15.495

OCc1cscc1Br:

ion formed,atom,deprotonation enthalpy (eV)
[O-]Cc1cscc1Br,O,15.840

COC1(CCC2CCCC2)SCOC1CO:

ion formed,atom,deprotonation enthalpy (eV)
COC1(CCC2CCCC2)SCOC1C[O-],O,15.864